Proton affinities, calculated (gas phase, 298.15 K, machine-learned potential, ±0.02 eV):

COC(=O)c1cnccc1SC:

ion formed: atom | proton affinity (eV)
- COC(=O)c1c[nH+]ccc1SC: N | 9.895
- COC(=[OH+])c1cnccc1SC: O | 9.001
- C[OH+]C(=O)c1cnccc1SC: O | 8.243

CC(C)N(C)C:

- CC(C)[NH+](C)C: N | 10.054